Calculated enthalpies of isomers (gas phase, 298.15 K):

**C9H11ClO (±0.02 eV)**

| isomer | relative enthalpy (eV) |
| --- | --- |
| COC[C@@H](Cl)c1ccccc1 | 0.572 |
| ClCOCCc1ccccc1 | 0.415 |
| C[C@@H](CO)c1ccc(Cl)cc1 | 0.064 |
| O[C@@H](CCCl)c1ccccc1 | 0.000 |

**C17H29NS2 (±0.04 eV)**

| isomer | relative enthalpy (eV) |
| --- | --- |
| C=C[C@@]12CCN(CSC3CCCCC3)[C@H]1CCCSC2 | 1.338 |
| S[C@@H](C[C@@H]1CCC[C@@H]2CCS[C@@H]21)CN1CCC[C@H]2C[C@H]21 | 1.315 |
| C1C[C@@H]2CS[C@@H](C[C@@H]3C[C@H]4CCSC[C@@H]4CN3)C[C@H]2C1 | 0.000 |

**C5H12BrOP (±0.016 eV)**

| isomer | relative enthalpy (eV) |
| --- | --- |
| CP(C)[C@@H](Br)CCO | 1.622 |
| CP(C)(=O)CCCBr | 0.000 |

**C13H17NO (±0.011 eV)**

| isomer | relative enthalpy (eV) |
| --- | --- |
| CC(C)(C)/C=C\[C@@H](C=O)c1ccncc1 | 0.171 |
| CC(C)(C)/C=C/[C@@H](C=O)c1ccncc1 | 0.000 |